**Computed bond strengths (isolated molecules, 298.15 K, some bonds left out, ±0.02 eV)**

**OCCC=CCOO**

bond,radicals formed,bond dissociation enthalpy (eV)
C-O,[OH] + [CH2]CC=CCOO,4.153
C-C,[CH2]O + [CH2]C=CCOO,3.182
C-C,[CH2]CO + [CH]=CCOO,4.477
C-O,[CH2]C=CCCO + [O]O,2.429
O-O,[O]CC=CCCO + [OH],1.963
O-H,[O]CCC=CCOO + [H],4.605
C-H,O[CH]CC=CCOO + [H],4.156
C-H,OC[CH]C=CCOO + [H],3.846
C-H,OCC[C]=CCOO + [H],4.651
C-H,OCCC=[C]COO + [H],4.716
O-H,[O]OCC=CCCO + [H],3.721

**OOCC=CBr**

bond,radicals formed,bond dissociation enthalpy (eV)
O-O,[OH] + [O]CC=CBr,1.917
C-O,[O]O + [CH2]C=CBr,2.314
C-Br,[CH]=CCOO + [Br],3.493
O-H,[O]OCC=CBr + [H],3.739
C-H,OOC[C]=CBr + [H],4.643
C-H,OOCC=[C]Br + [H],4.706

**OOCC=CC(F)F**

bond,radicals formed,bond dissociation enthalpy (eV)
O-O,[OH] + [O]CC=CC(F)F,1.902
C-O,[O]O + [CH2]C=CC(F)F,2.364
C-C,[CH]=CCOO + F[CH]F,4.549
C-F,OOCC=C[CH]F + [F],4.529
O-H,[O]OCC=CC(F)F + [H],3.737
C-H,OOC[C]=CC(F)F + [H],4.775
C-H,OOCC=[C]C(F)F + [H],4.886
C-H,OOCC=C[C](F)F + [H],3.903

**OOCC=CC1CCC1**

bond,radicals formed,bond dissociation enthalpy (eV)
O-O,[OH] + [O]CC=CC1CCC1,1.944
C-O,[O]O + [CH2]C=CC1CCC1,2.389
C-C,[CH]=CCOO + [CH]1CCC1,4.472
O-H,[O]OCC=CC1CCC1 + [H],3.726
C-H,OOC[C]=CC1CCC1 + [H],4.760
C-H,OOCC=[C]C1CCC1 + [H],4.712
C-H,OOCC=C[C]1CCC1 + [H],3.665
C-H,OOCC=CC1[CH]CC1 + [H],4.367
C-H,OOCC=CC1C[CH]C1 + [H],4.353